Electron affinities of radicals (computed, isolated molecules, 298.15 K, machine-learned potential, ±0.02 eV)

radical: anion | electron affinity (eV)
- C#CC(C)C[CH]C#N: C#CC(C)C[CH-]C#N | 1.625
- [C]#CC(C)CCC#N: [C-]#CC(C)CCC#N | 3.339